Computed enthalpies of homolysis of O=S(=O)(CC(F)(F)F)NCc1ccccc1 (isolated molecules, 298.15 K, ±3 kJ/mol):

bond: radicals formed | enthalpy of homolysis (kJ/mol)
C-S: O=[S](=O)NCc1ccccc1 + [CH2]C(F)(F)F | 299.6
N-S: O=[S](=O)CC(F)(F)F + [NH]Cc1ccccc1 | 328.4
C-N: [NH]S(=O)(=O)CC(F)(F)F + benzyl radical ([CH2]c1ccccc1) | 333.9
C-H: O=S(=O)(CC(F)(F)F)N[CH]c1ccccc1 + hydrogen atom ([H]) | 356.1
C-C: [CH2]S(=O)(=O)NCc1ccccc1 + F[C](F)F | 408.6
C-C: [CH2]NS(=O)(=O)CC(F)(F)F + phenyl radical ([c]1ccccc1) | 415.7
C-H: O=S(=O)([CH]C(F)(F)F)NCc1ccccc1 + hydrogen atom ([H]) | 432.5
N-H: O=S(=O)(CC(F)(F)F)[N]Cc1ccccc1 + hydrogen atom ([H]) | 433.1
C-H: O=S(=O)(CC(F)(F)F)NCc1[c]cccc1 + hydrogen atom ([H]) | 471.9
C-H: O=S(=O)(CC(F)(F)F)NCc1c[c]ccc1 + hydrogen atom ([H]) | 473.0
C-H: O=S(=O)(CC(F)(F)F)NCc1cc[c]cc1 + hydrogen atom ([H]) | 473.6
C-F: O=S(=O)(C[C](F)F)NCc1ccccc1 + fluorine atom ([F]) | 527.6